**Cube of single atoms of Al and O, Al16O2, computed**

Start (Å):
Al (1.95, -0.01, 0.01); Al (3.83, 0.06, -0.04); Al (4.08, 1.69, 0.01); Al (4.20, 3.46, -0.11); Al (2.63, 4.04, 0.04); Al (0.66, 4.05, -0.08); Al (-0.00, 2.73, -0.01); Al (-0.01, -0.07, 2.96); Al (2.82, -0.23, 4.03); Al (4.09, 0.64, 4.03); Al (4.06, 2.65, 4.11); Al (3.69, 4.14, 4.10); Al (1.75, 4.05, 4.03); Al (-0.10, 3.82, 4.00); Al (0.05, 1.90, 4.08); O (4.16, -0.04, 2.10); Al (4.12, 4.11, 2.02); O (0.01, 4.06, 2.07)

Relaxed: Al16O2
Energy released: 1672 kcal/mol, ±2%

---

**Table of single atoms of H and O, H18O4**

Start (Å):
H (-1.93, -1.35, 0.05); H (-0.96, -1.31, -0.13); H (-0.05, -1.22, -0.04); H (0.83, -1.18, -0.04); H (1.87, -1.33, -0.03); H (1.88, -0.53, -0.02); H (1.82, 0.39, 0.02); H (2.01, 1.24, -0.17); H (1.10, 1.28, -0.04); H (0.08, 1.31, -0.01); H (-0.84, 1.30, -0.09); H (-1.70, 1.31, 0.05); H (-1.92, 0.56, 0.00); H (-1.91, -0.47, 0.11); O (-1.98, -1.28, -0.97); O (-1.99, -1.33, -1.99); H (-1.85, 1.27, -0.83); H (-1.85, 1.26, -1.89); O (1.90, -1.31, -0.96); O (1.94, -1.25, -1.94); H (1.85, 1.23, -0.92); H (1.92, 1.24, -1.92)

Relaxed: 2 HO2 and 8 H2
Energy released: 908 kcal/mol, ±2%